**Computed isomers of C5H6N2O3 (isolated molecules, 298.15 K, machine-learned potential, ±0.2 kcal/mol)**

isomer: ΔH relative to the lowest isomer listed (kcal/mol)
N#CC/C=C(/O)C[N+](=O)[O-]: 3.4
N#CC/C=C(\O)C[N+](=O)[O-]: 0.0